Computed reaction enthalpies from bond strengths (gas phase, 298.15 K, bond dissociation enthalpies in kJ/mol, ±3 kJ/mol)

O=Cc1ccc2ccc(C3CC3)nc2c1 + chlorine (ClCl) → hydrogen chloride (Cl) + O=Cc1ccc2ccc(C3CC3Cl)nc2c1; broken H-C in O=Cc1ccc2ccc(C3CC3)nc2c1 456.1, Cl-Cl in chlorine (ClCl) 242.0; formed H-Cl in hydrogen chloride (Cl) 431.1, C-Cl in O=Cc1ccc2ccc(C3CC3Cl)nc2c1 384.6; ΔH 698.1 - 815.7 = -117.6 kJ/mol

Oc1c[nH]c2cc(-c3ccccc3)ccc12 + bromine (BrBr) → Oc1c[nH]c2cc(Br)ccc12 + bromobenzene (Brc1ccccc1); broken C-C in Oc1c[nH]c2cc(-c3ccccc3)ccc12 495.1, Br-Br in bromine (BrBr) 192.5; formed C-Br in Oc1c[nH]c2cc(Br)ccc12 345.0, C-Br in bromobenzene (Brc1ccccc1) 343.3; ΔH 687.6 - 688.3 = -0.7 kJ/mol

CC#CC(O)C(O)C=O + hydrogen chloride (Cl) → O=CC(O)Cl + CC#CCO; broken C-C in CC#CC(O)C(O)C=O 238.9, Cl-H in hydrogen chloride (Cl) 431.1; formed C-Cl in O=CC(O)Cl 272.7, C-H in CC#CCO 350.2; ΔH 670.0 - 622.9 = 47.1 kJ/mol